# Calculated conformers (gas phase, atoms numbered as in the SMILES, hydrogens last, ±0.1 kcal/mol)

## CC(=O)N[C@H]1CCC[C@@H](C(C)=O)O1

| conformer | shape | ΔE (kcal/mol) |
| --- | --- | --- |
| 1 | C1-C2-N4-C5 169°; C2-N4-C5-C6 156°; C8-C9-C10-C11 151°; N4 on C5 equatorial; C10 on C9 equatorial | 0.00 |
| 2 | C1-C2-N4-C5 -17°; C2-N4-C5-C6 168°; C8-C9-C10-C11 142°; N4 on C5 equatorial; C10 on C9 equatorial | 1.16 |
| 3 | C1-C2-N4-C5 -180°; C2-N4-C5-C6 83°; C8-C9-C10-C11 116°; N4 on C5 equatorial; C10 on C9 equatorial | 1.22 |
| 4 | C1-C2-N4-C5 -167°; C2-N4-C5-C6 -58°; C8-C9-C10-C11 104°; N4 on C5 equatorial; C10 on C9 equatorial | 2.94 |
| 5 | C1-C2-N4-C5 175°; C2-N4-C5-C6 83°; C8-C9-C10-C11 -61°; N4 on C5 equatorial; C10 on C9 equatorial | 3.48 |

## CC(=O)[C@H]1[C@H](CO)CCC[C@H]1N

| conformer | shape | ΔE (kcal/mol) |
| --- | --- | --- |
| 1 | C1-C2-C4-C5 137°; C4-C5-C6-O7 -52°; C5-C6-O7-H20 -175°; C10-C11-N12-H28 168°; C2 on C4 equatorial; C6 on C5 equatorial; N12 on C11 axial; hydrogen bond N12-H···O3 2.27 Å | 0.00 |
| 2 | C1-C2-C4-C5 172°; C4-C5-C6-O7 -57°; C5-C6-O7-H20 176°; C10-C11-N12-H28 -49°; C2 on C4 equatorial; C6 on C5 equatorial; N12 on C11 axial | 1.00 |
| 3 | C1-C2-C4-C5 83°; C4-C5-C6-O7 66°; C5-C6-O7-H20 -173°; C10-C11-N12-H28 52°; C2 on C4 axial; C6 on C5 axial; N12 on C11 equatorial | 1.73 |
| 4 | C1-C2-C4-C5 -87°; C4-C5-C6-O7 -53°; C5-C6-O7-H20 77°; C10-C11-N12-H28 -156°; C2 on C4 equatorial; C6 on C5 equatorial; N12 on C11 axial; hydrogen bond O7-H···O3 2.10 Å | 1.76 |
| 5 | C1-C2-C4-C5 81°; C4-C5-C6-O7 177°; C5-C6-O7-H20 179°; C10-C11-N12-H28 51°; C2 on C4 axial; C6 on C5 axial; N12 on C11 equatorial | 2.33 |

## CC(=O)[C@H]1[C@H](CO)CCC[C@@H]1N

| conformer | shape | ΔE (kcal/mol) |
| --- | --- | --- |
| 1 | C1-C2-C4-C5 -85°; C4-C5-C6-O7 -50°; C5-C6-O7-H20 78°; C10-C11-N12-H28 57°; C2 on C4 equatorial; C6 on C5 equatorial; N12 on C11 equatorial; hydrogen bond O7-H···O3 2.14 Å | 0.00 |
| 2 | C1-C2-C4-C5 126°; C4-C5-C6-O7 55°; C5-C6-O7-H20 53°; C10-C11-N12-H28 47°; C2 on C4 equatorial; C6 on C5 equatorial; N12 on C11 equatorial | 0.60 |
| 3 | C1-C2-C4-C5 111°; C4-C5-C6-O7 -55°; C5-C6-O7-H20 -69°; C10-C11-N12-H28 48°; C2 on C4 equatorial; C6 on C5 equatorial; N12 on C11 equatorial | 1.44 |
| 4 | C1-C2-C4-C5 125°; C4-C5-C6-O7 176°; C5-C6-O7-H20 -69°; C10-C11-N12-H28 161°; C2 on C4 equatorial; C6 on C5 equatorial; N12 on C11 equatorial | 2.29 |
| 5 | C1-C2-C4-C5 118°; C4-C5-C6-O7 179°; C5-C6-O7-H20 -175°; C10-C11-N12-H28 45°; C2 on C4 equatorial; C6 on C5 equatorial; N12 on C11 equatorial | 2.58 |

## CC(=O)[C@H]1[C@@H](CO)CCC[C@@H]1N

| conformer | shape | ΔE (kcal/mol) |
| --- | --- | --- |
| 1 | C1-C2-C4-C5 93°; C4-C5-C6-O7 51°; C5-C6-O7-H20 -78°; C10-C11-N12-H28 44°; C2 on C4 equatorial; C6 on C5 axial; N12 on C11 equatorial; hydrogen bond O7-H···O3 2.11 Å | 0.00 |
| 2 | C1-C2-C4-C5 115°; C4-C5-C6-O7 -83°; C5-C6-O7-H20 79°; C10-C11-N12-H28 -44°; C2 on C4 equatorial; C6 on C5 axial; N12 on C11 equatorial; hydrogen bond O7-H···O3 1.95 Å | 0.66 |
| 3 | C1-C2-C4-C5 71°; C4-C5-C6-O7 -73°; C5-C6-O7-H20 -71°; C10-C11-N12-H28 49°; C2 on C4 equatorial; C6 on C5 axial; N12 on C11 equatorial; hydrogen bond N12-H···O3 2.28 Å | 1.70 |
| 4 | C1-C2-C4-C5 132°; C4-C5-C6-O7 -50°; C5-C6-O7-H20 -65°; C10-C11-N12-H28 -55°; C2 on C4 axial; C6 on C5 equatorial; N12 on C11 axial | 2.49 |
| 5 | C1-C2-C4-C5 -100°; C4-C5-C6-O7 62°; C5-C6-O7-H20 176°; C10-C11-N12-H28 -57°; C2 on C4 equatorial; C6 on C5 axial; N12 on C11 equatorial | 2.55 |